A molecule relaxed and distorted: calculated positions (Å); atoms in the order of the SMILES, hydrogens last

C=C(C)C[C@H](CC#N)C(=O)O

2.014 eV higher:
22
positions
C 0.866 -1.561 1.633
C 0.710 -0.330 1.140
C 1.882 0.555 0.829
C -0.447 0.421 0.751
C -1.029 0.376 -0.607
C -0.833 -0.917 -1.401
C -1.629 -2.004 -0.835
N -2.266 -2.845 -0.360
C -0.277 1.491 -1.293
O 0.377 1.379 -2.297
O -0.439 2.666 -0.657
H 1.850 -1.962 1.831
H 0.015 -2.193 1.848
H 2.811 0.098 1.160
H 1.774 1.523 1.323
H 1.969 0.749 -0.242
H -0.777 1.196 1.361
H -1.406 -0.447 1.327
H -2.082 0.666 -0.648
H -1.115 -0.772 -2.442
H 0.216 -1.210 -1.384
H 0.050 3.323 -1.171

Relaxed:
22
positions
C 0.866 -1.561 1.633
C 0.710 -0.330 1.140
C 1.882 0.555 0.829
C -0.668 0.221 0.884
C -1.029 0.376 -0.607
C -0.833 -0.917 -1.401
C -1.629 -2.004 -0.835
N -2.266 -2.845 -0.360
C -0.277 1.491 -1.293
O 0.377 1.379 -2.297
O -0.439 2.666 -0.657
H 1.850 -1.962 1.831
H 0.015 -2.193 1.848
H 2.811 0.098 1.160
H 1.774 1.523 1.323
H 1.969 0.749 -0.242
H -0.777 1.196 1.361
H -1.406 -0.447 1.327
H -2.082 0.666 -0.648
H -1.115 -0.772 -2.442
H 0.216 -1.210 -1.384
H 0.050 3.323 -1.171